## Computed heats of reaction (isolated molecules, 298.15 K, ±0.6 kcal/mol)

{"reaction": "O=CC(O)CO + O = OCC(O)C(O)O", "type": "hydration of the carbonyl group", "heat_of_reaction_kcal_per_mol": -7.5}
{"reaction": "O=CC(O)CO + C = CC=O + OCCO", "type": "exchange of groups with methane", "heat_of_reaction_kcal_per_mol": 6.7}
{"reaction": "CC(C)c1ccc(CCO)o1 + ClCl = CC(C)(Cl)c1ccc(CCO)o1 + Cl", "type": "chlorination of a saturated carbon", "heat_of_reaction_kcal_per_mol": -30.4}
{"reaction": "CC(C)c1ccc(CCO)o1 + ClCl = CC(C)c1cc(Cl)c(CCO)o1 + Cl", "type": "chlorination of the aromatic ring", "heat_of_reaction_kcal_per_mol": -26.8}